A relaxed molecule, computed positions (Å). Atoms in no particular order

17
C6H8O3
H 1.963 -2.097 0.006
H 0.445 2.019 0.905
O -0.586 -0.040 -0.666
O 1.141 -0.395 2.366
C 0.372 -2.512 -1.310
H 0.752 -3.482 -1.595
C 0.583 -0.407 0.026
H -1.930 1.438 -0.998
C 1.040 -1.755 -0.443
H -0.751 -0.784 1.756
H 1.379 0.331 -0.123
O -0.948 3.432 0.488
C -1.023 1.238 -0.446
H -1.730 3.540 -0.060
C -0.452 2.167 0.328
H -0.550 -2.172 -1.754
C 0.296 -0.521 1.519

Bonds of each atom but hydrogen, with their lengths:
O3: C7 1.407, C13 1.368
O4: C17 1.203
C5: H6 1.080, C9 1.331, H16 1.078
C7: O3 1.407, C9 1.499, H11 1.096, C17 1.525
C9: H1 1.082, C5 1.331, C7 1.499
O12: H14 0.961, C15 1.368
C13: O3 1.368, H8 1.080, C15 1.337
C15: H2 1.077, O12 1.368, C13 1.337
C17: O4 1.203, C7 1.525, H10 1.105

Double bonds: O4=C17, C5=C9, C13=C15

SMILES: C=C[C@H](C=O)O/C=C/O

Atoms in the order of the SMILES: C5, C9, C7, C17, O4, O3, C13, C15, O12